Computed bonds broken and formed (gas phase, 298.15 K, bond dissociation enthalpies in kJ/mol, machine-learned potential, ±3 kJ/mol):

CC(=O)c1cc(C(=O)O)cc(CN)n1 + Cl (hydrogen chloride) -> NCc1cc(C(=O)O)cc(Cl)n1 + CC=O (acetaldehyde): ΔH 60.8 kJ/mol
  broken: C-C in CC(=O)c1cc(C(=O)O)cc(CN)n1 390.7, Cl-H in Cl (hydrogen chloride) 431.1
  formed: C-Cl in NCc1cc(C(=O)O)cc(Cl)n1 388.1, C-H in CC=O (acetaldehyde) 372.9

CC(=O)c1cc(C(C)C)cc(C)n1 + ClCl (chlorine) -> CC(=O)c1nc(C)cc(C(C)C)c1Cl + Cl (hydrogen chloride): ΔH -96.0 kJ/mol
  broken: C-H in CC(=O)c1cc(C(C)C)cc(C)n1 479.4, Cl-Cl in ClCl (chlorine) 242.0
  formed: C-Cl in CC(=O)c1nc(C)cc(C(C)C)c1Cl 386.3, H-Cl in Cl (hydrogen chloride) 431.1